Enthalpies of isomers, computed (gas phase, 298.15 K)

C6H12BNO4S (±0.02 eV)

| isomer | ΔH relative to the lowest isomer listed (eV) |
| --- | --- |
| C=C[C@@H](N/C=C/S(C)(=O)=O)B(O)O | 0.000 |
| O=[N+]([O-])[C@@]1(B(O)O)CCCSCC1 | 1.275 |

C8H7FN2S (±0.02 eV)

| isomer | ΔH relative to the lowest isomer listed (eV) |
| --- | --- |
| CSc1nc2ccc(F)cc2[nH]1 | 0.000 |
| CSc1ccc2nc(F)[nH]c2c1 | 0.115 |
| CNc1cc(F)cc2nscc12 | 0.604 |
| FCc1cc(-c2cccs2)[nH]n1 | 1.017 |

C7H10O3 (±0.009 eV)

| isomer | ΔH relative to the lowest isomer listed (eV) |
| --- | --- |
| O=C(O)[C@@H]1OC[C@@H]2CC[C@@H]21 | 0.000 |
| O=C(O)[C@@H]1OC[C@H]2CC[C@H]21 | 0.006 |
| O=C(O)[C@@H]1OC[C@H]2CC[C@@H]21 | 0.977 |
| O=C(O)[C@@H]1OC[C@@H]2CC[C@H]21 | 0.997 |

C10H15N (±0.009 eV)

| isomer | ΔH relative to the lowest isomer listed (eV) |
| --- | --- |
| C#C[C@@H](C=C)C[C@H](C=C)CN | 0.000 |
| C#C[C@@H](C=C)C[C@@H](C=C)CN | 0.056 |

C8H9ClO (±0.009 eV)

| isomer | ΔH relative to the lowest isomer listed (eV) |
| --- | --- |
| ClC[C@@H]1C[C@H]1c1ccco1 | 0.000 |
| ClC[C@@H]1C[C@@H]1c1ccco1 | 0.010 |

C6H6F2N2S (±0.009 eV)

| isomer | ΔH relative to the lowest isomer listed (eV) |
| --- | --- |
| C/C(=C\C(F)F)c1ncns1 | 0.000 |
| C/C(=C/C(F)F)c1ncns1 | 0.002 |

C14H24BrN3O3S2 (±0.04 eV)

| isomer | ΔH relative to the lowest isomer listed (eV) |
| --- | --- |
| O=C(N[C@@H]1CC[C@@H]2SCNCC[C@H]2N1)[C@@H]1C[C@H](O)CO[C@@]1(S)Br | 0.000 |
| N[C@@H](/C=N/O)[C@]1(/C=N/[C@@]2(CO)CC[C@@H](CCO)SCS2)C[C@H]1Br | 3.301 |

C11H10N2O (±0.03 eV)

| isomer | ΔH relative to the lowest isomer listed (eV) |
| --- | --- |
| CC(=O)C(=N)Cc1ccc(C#N)cc1 | 0.000 |
| N#CC[C@@](O)(C#N)Cc1ccccc1 | 0.083 |
| N#CCC[C@@](O)(C#N)c1ccccc1 | 0.115 |
| N#CC(O)(C#N)CCc1ccccc1 | 0.504 |
| CC(=O)N1C[C@@H]1c1ccc(C#N)cc1 | 0.525 |
| CC(=O)[C@@H]1N[C@H]1c1ccc(C#N)cc1 | 0.590 |
| C=C[C@@H](OC=N)c1ccc(C#N)cc1 | 0.768 |
| C=C/C(Cc1ccc(C#N)cc1)=N/O | 1.674 |
| C=CC/C(=N\O)c1ccc(C#N)cc1 | 1.781 |
| CC#C[C@@](O)(C#N)Cc1ccncc1 | 1.827 |
| N#Cc1ccc([C@@H]2N[C@H]2[C@H]2CO2)cc1 | 1.928 |
| N#Cc1ccc([C@@H]2C[N@@]2[C@H]2CO2)cc1 | 2.065 |